# Reaction enthalpies from bond strengths, calculated (isolated molecules, 298.15 K, bond dissociation enthalpies in kcal/mol, ±0.6 kcal/mol)

Cc1ccc(CC(=O)C(O)CC(=O)O)cc1 + Br (hydrogen bromide) → Cc1ccc(CC(=O)Br)cc1 + O=C(O)CCO
Broken: C-C in Cc1ccc(CC(=O)C(O)CC(=O)O)cc1 80.5, Br-H in Br (hydrogen bromide) 87.2
Formed: C-Br in Cc1ccc(CC(=O)Br)cc1 69.6, C-H in O=C(O)CCO 95.1
ΔH = 167.7 - 164.7 = 3.0 kcal/mol

C(=Cc1ccncc1)c1ccccc1 + O (water) → OC=Cc1ccncc1 + c1ccccc1 (benzene)
Broken: C-C in C(=Cc1ccncc1)c1ccccc1 117.2, O-H in O (water) 118.6
Formed: C-O in OC=Cc1ccncc1 109.5, C-H in c1ccccc1 (benzene) 112.6
ΔH = 235.8 - 222.1 = 13.7 kcal/mol